Distorted molecules, calculated positions (Å) and forces (meV/Å, ±9). Atoms in the order of the SMILES, hydrogens last

**CC(=O)/C=C/OP(=O)(O)O**

Energy above the relaxed shape: 1184 meV

atom x y z Fx Fy Fz
C1 1.506 0.506 -2.403 22 -3 16
C2 2.060 -0.519 -1.443 4 -18 3
O3 3.073 -1.141 -1.703 -2 5 -1
C4 1.359 -0.772 -0.170 5 24 -2
C5 0.249 -0.123 0.179 9 -24 10
O6 -0.342 -0.372 1.393 40 -18 -84
P7 -1.798 0.192 1.687 146 412 190
O8 -2.120 1.444 1.021 -22 41 -135
O9 -1.835 0.191 3.257 1686 4732 2598
O10 -2.699 -1.044 1.327 -26 -62 10
H11 2.171 0.572 -3.257 -4 5 -8
H12 1.428 1.482 -1.924 -2 2 -2
H13 0.511 0.218 -2.738 -17 -4 2
H14 1.797 -1.512 0.484 -6 -6 -5
H15 -0.238 0.635 -0.419 -2 0 1
H16 -1.438 1.273 3.738 -1847 -5091 -2616
H17 -3.590 -0.780 1.080 16 4 23

**C=C(C)/C=C/C=C\C=C/N(C)C**

Energy above the relaxed shape: 1014 meV

atom x y z Fx Fy Fz
C1 1.745 -5.148 -0.147 5 11 1
C2 1.730 -3.809 -0.034 28 -31 -4
C3 2.979 -3.042 0.290 -22 6 -6
C4 0.488 -3.077 -0.231 -19 51 1
C5 0.353 -1.737 -0.130 29 -50 -2
C6 -0.901 -1.057 -0.341 -37 42 0
C7 -1.123 0.278 -0.239 -27 -58 -31
C8 -0.117 1.267 0.074 -80 87 31
C9 -0.215 2.605 0.284 265 232 -137
N10 -1.291 3.455 0.385 -1917 -1255 -81
C11 -2.635 2.991 0.134 -366 -924 272
C12 -1.245 4.771 -0.064 7291 1838 2316
H13 2.656 -5.713 -0.009 -13 2 3
H14 0.843 -5.698 -0.380 2 5 -4
H15 2.860 -2.473 1.213 1 -2 -2
H16 3.213 -2.331 -0.503 3 -1 8
H17 3.823 -3.717 0.407 6 -1 2
H18 -0.386 -3.671 -0.478 -1 1 -2
H19 1.222 -1.143 0.122 0 -3 3
H20 -1.745 -1.686 -0.603 21 7 10
H21 -2.131 0.608 -0.434 0 2 6
H22 0.898 0.905 0.158 7 1 20
H23 0.719 3.127 0.455 -24 69 -6
H24 -2.853 2.128 0.757 -99 -50 -26
H25 -2.803 2.724 -0.916 11 10 7
H26 -3.329 3.787 0.399 20 -53 10
H27 -0.071 5.142 0.369 -2834 -615 -1184
H28 -1.081 4.981 -1.077 -593 -41 -1795
H29 -1.803 5.472 0.466 -1661 714 587

**Nc1ccc(CC(=O)CF)cc1**

Energy above the relaxed shape: 161 meV

atom x y z Fx Fy Fz
N1 2.577 -1.898 1.960 14 7 -5
C2 1.587 -1.061 1.442 0 21 3
C3 1.921 0.185 0.904 5 -23 11
C4 0.944 0.990 0.338 21 35 -18
C5 -0.389 0.583 0.294 -133 -22 23
C6 -1.427 1.469 -0.355 -2158 -722 598
C7 -1.243 1.411 -1.852 -102 -35 -17
O8 -0.714 2.292 -2.492 -9 -6 46
C9 -1.661 0.142 -2.573 2 -6 42
F10 -2.570 -0.592 -1.833 11 -20 -37
C11 -0.715 -0.663 0.824 -13 -37 -2
C12 0.256 -1.475 1.392 19 -17 -2
H13 3.393 -1.415 2.296 -1 -1 -4
H14 2.244 -2.565 2.635 -11 -9 5
H15 2.950 0.519 0.928 -11 0 -2
H16 1.221 1.951 -0.078 0 -6 6
H17 -1.300 2.507 -0.054 -79 -18 22
H18 -2.527 1.097 -0.063 2439 841 -665
H19 -0.777 -0.473 -2.742 -1 -4 -1
H20 -2.112 0.408 -3.526 -7 2 -10
H21 -1.741 -1.006 0.786 18 17 5
H22 -0.017 -2.442 1.796 -3 4 4

**C=C[C@H](C#CC)S/C=C/C(C)(C)C**

Energy above the relaxed shape: 1599 meV

atom x y z Fx Fy Fz
C1 -0.689 -3.126 -1.786 2680 159 151
C2 -1.736 -2.394 -1.934 -2951 2947 -227
C3 -1.724 -0.847 -2.352 -1243 -2751 1200
C4 -0.441 -0.394 -2.706 -2083 -603 499
C5 0.593 0.041 -3.040 4962 1586 -1239
C6 1.984 0.520 -3.384 -3405 3883 1297
S7 -2.484 0.118 -0.990 -1067 229 -1106
C8 -1.305 -0.091 0.196 2678 817 2596
C9 -0.762 0.958 0.910 -541 -355 -799
C10 0.288 0.972 2.059 -4122 -3116 -835
C11 -0.412 1.559 3.259 -1577 -1614 1401
C12 1.376 1.775 1.585 3648 1495 3520
C13 0.626 -0.509 2.350 2466 136 514
H14 -0.696 -4.105 -1.442 -405 -1654 509
H15 0.306 -2.718 -1.890 63 167 -401
H16 -2.740 -2.753 -1.639 576 200 -487
H17 -2.412 -0.750 -3.179 -301 140 -215
H18 2.543 0.628 -2.472 331 -127 340
H19 1.866 1.638 -3.796 469 -2580 522
H20 2.439 -0.121 -4.031 1274 -1434 -1888
H21 -0.921 -1.103 0.415 -466 437 -228
H22 -1.058 1.983 0.643 -153 -414 -59
H23 -0.800 2.530 3.159 -72 1623 -685
H24 -1.368 1.010 3.600 1639 204 -715
H25 0.252 1.572 4.103 406 -13 519
H26 2.178 1.824 2.465 -1297 -108 -1613
H27 1.890 1.350 0.788 705 -523 -1662
H28 1.138 2.813 1.453 -364 406 -519
H29 1.142 -1.035 1.531 -262 504 -111
H30 1.362 -0.612 3.189 -528 414 -435
H31 -0.183 -1.139 2.629 -1060 -55 162

**OB(O)/C=C/[C@H]1C[C@@H]1C(F)F**

Energy above the relaxed shape: 314 meV

atom x y z Fx Fy Fz
O1 1.186 1.089 3.346 680 620 1493
B2 1.884 0.968 2.197 -2498 -451 -844
O3 3.144 1.332 2.115 1189 872 2254
C4 1.065 0.465 0.967 -135 -942 -833
C5 -0.196 0.000 1.027 522 590 -150
C6 -1.039 -0.521 -0.074 70 -1180 598
C7 -1.843 0.379 -0.920 297 2058 -502
C8 -0.687 -0.364 -1.512 1160 795 -388
C9 -0.932 -1.463 -2.470 654 458 246
F10 -1.041 -0.992 -3.735 -319 112 -126
F11 0.117 -2.318 -2.499 278 -317 123
H12 1.741 1.488 4.050 -635 -483 -640
H13 3.546 1.201 1.302 1011 -313 -2140
H14 1.531 0.318 -0.008 254 253 59
H15 -0.674 0.094 1.971 -573 -117 719
H16 -1.536 -1.471 0.151 153 311 91
H17 -2.821 0.140 -1.243 -815 -576 -86
H18 -1.724 1.475 -0.826 131 -861 123
H19 0.222 0.208 -1.751 -550 -223 143
H20 -1.802 -2.009 -2.190 -876 -606 -143

**C=CC/C=C\S[C@H](C=C)C(N)=O**

Energy above the relaxed shape: 7407 meV

atom x y z Fx Fy Fz
C1 2.059 0.544 2.407 -20386 5773 722
C2 1.302 1.798 1.888 4742 -5173 2279
C3 -0.085 2.174 2.113 -2241 -943 -3847
C4 -0.786 2.478 0.560 3305 757 3492
C5 -1.144 1.503 -0.236 -2496 1610 -3465
S6 -1.419 -0.112 0.269 -364 -682 388
C7 -1.202 -0.844 -1.311 3454 -3909 -993
C8 -1.527 -2.429 -1.334 1006 -10 1988
C9 -0.659 -3.541 -1.374 -988 13776 318
C10 0.405 -0.782 -1.921 -13206 -555 -7934
N11 1.242 -0.657 -1.120 12215 2177 11346
O12 0.394 -0.827 -3.142 1105 -253 -298
H13 2.918 0.397 2.270 12340 -2442 -1898
H14 1.099 -0.129 2.796 3561 944 -541
H15 1.992 2.423 1.394 323 1276 -574
H16 -0.223 3.104 2.643 -170 -169 550
H17 -0.683 1.278 2.361 283 798 1036
H18 -0.498 3.458 0.208 -630 143 -204
H19 -1.623 1.914 -1.309 1477 -1631 2607
H20 -1.771 -0.398 -2.080 -667 723 -693
H21 -2.544 -2.570 -0.939 215 -322 -618
H22 0.251 -3.306 -1.662 4481 158 -1201
H23 -1.093 -4.314 -1.366 -5171 -11127 338
H24 1.126 -0.468 -0.038 -383 -594 -2982
H25 2.257 -0.533 -1.398 -1805 -328 184